Bond dissociation enthalpies, computed (isolated molecules, 298.15 K, some bonds left out, ±1.9 kJ/mol):

COCc1nn[nH]n1

bond	radicals formed	bond dissociation enthalpy (kJ/mol)
C-O	methoxy radical (C[O]) + [CH2]c1nn[nH]n1	313
C-O	methyl radical ([CH3]) + [O]Cc1nn[nH]n1	355
C-H	CO[CH]c1nn[nH]n1 + hydrogen atom ([H])	363
C-H	[CH2]OCc1nn[nH]n1 + hydrogen atom ([H])	405
C-C	[CH2]OC + [c]1nn[nH]n1	455
N-H	COCC1=N[N]N=N1 + hydrogen atom ([H])	468

COCc1nnns1

bond	radicals formed	bond dissociation enthalpy (kJ/mol)
C-O	methoxy radical (C[O]) + [CH2]c1nnns1	313
C-H	CO[CH]c1nnns1 + hydrogen atom ([H])	347
C-O	methyl radical ([CH3]) + [O]Cc1nnns1	357
C-H	[CH2]OCc1nnns1 + hydrogen atom ([H])	408
C-C	[CH2]OC + [c]1nnns1	436

COCn1ccnc1

bond	radicals formed	bond dissociation enthalpy (kJ/mol)
C-N	[CH2]OC + C1=CN=C[N]1	339
C-O	methoxy radical (C[O]) + [CH2]n1ccnc1	346
C-O	methyl radical ([CH3]) + [O]Cn1ccnc1	359
C-H	CO[CH]n1ccnc1 + hydrogen atom ([H])	398
C-H	[CH2]OCn1ccnc1 + hydrogen atom ([H])	410
C-H	COCn1[c]ncc1 + hydrogen atom ([H])	489
C-H	COCn1c[c]nc1 + hydrogen atom ([H])	491
C-H	COCn1[c]cnc1 + hydrogen atom ([H])	505

CON=Cc1ccco1

bond	radicals formed	bond dissociation enthalpy (kJ/mol)
N-O	methoxy radical (C[O]) + [N]=Cc1ccco1	237
C-O	methyl radical ([CH3]) + [O]N=Cc1ccco1	263
C-H	[CH2]ON=Cc1ccco1 + hydrogen atom ([H])	410
C-H	CON=[C]c1ccco1 + hydrogen atom ([H])	448
C-H	CON=Cc1cc[c]o1 + hydrogen atom ([H])	501
C-H	CON=Cc1c[c]co1 + hydrogen atom ([H])	502
C-H	CON=Cc1[c]cco1 + hydrogen atom ([H])	503
C-C	[CH]=NOC + [c]1ccco1	507

CON=Cn1ccnc1

bond	radicals formed	bond dissociation enthalpy (kJ/mol)
N-O	methoxy radical (C[O]) + [N]=Cn1ccnc1	235
C-O	methyl radical ([CH3]) + [O]N=Cn1ccnc1	277
C-N	[CH]=NOC + C1=CN=C[N]1	374
C-H	[CH2]ON=Cn1ccnc1 + hydrogen atom ([H])	410
C-H	CON=Cn1[c]ncc1 + hydrogen atom ([H])	490
C-H	CON=Cn1c[c]nc1 + hydrogen atom ([H])	494
C-H	CON=Cn1[c]cnc1 + hydrogen atom ([H])	505

CONc1ccccc1

bond	radicals formed	bond dissociation enthalpy (kJ/mol)
N-O	methoxy radical (C[O]) + [NH]c1ccccc1	177
C-O	methyl radical ([CH3]) + [O]Nc1ccccc1	212
N-H	CO[N]c1ccccc1 + hydrogen atom ([H])	307
C-N	CO[NH] + phenyl radical ([c]1ccccc1)	348
C-H	[CH2]ONc1ccccc1 + hydrogen atom ([H])	407
C-H	CONc1c[c]ccc1 + hydrogen atom ([H])	470
C-H	CONc1[c]cccc1 + hydrogen atom ([H])	474
C-H	CONc1cc[c]cc1 + hydrogen atom ([H])	475

CONc1ncon1

bond	radicals formed	bond dissociation enthalpy (kJ/mol)
N-O	methoxy radical (C[O]) + [NH]c1ncon1	196
C-O	methyl radical ([CH3]) + [O]Nc1ncon1	240
N-H	CO[N]c1ncon1 + hydrogen atom ([H])	336
C-N	CO[NH] + [c]1ncon1	381
C-H	[CH2]ONc1ncon1 + hydrogen atom ([H])	414
C-H	CONc1n[c]on1 + hydrogen atom ([H])	497

COc1c[nH]nn1

bond	radicals formed	bond dissociation enthalpy (kJ/mol)
C-O	methyl radical ([CH3]) + [O]c1c[nH]nn1	270
N-H	COC1=C[N]N=N1 + hydrogen atom ([H])	397
C-H	[CH2]Oc1c[nH]nn1 + hydrogen atom ([H])	413
C-O	methoxy radical (C[O]) + [c]1c[nH]nn1	452
C-H	COc1[c][nH]nn1 + hydrogen atom ([H])	513